**Deprotonation enthalpies (calculated, gas phase, 298.15 K, from a machine-learned potential, ±0.02 eV)**

**CN(C)C1CCC(=O)O1**

ion formed: atom | deprotonation enthalpy (eV)
CN(C)C1C[CH-]C(=O)O1: C | 15.922

**COC1CC(C)C(=O)O1**

COC1C[C-](C)C(=O)O1: C | 15.928

**COC1CC(F)C(=O)O1**

COC1C[C-](F)C(=O)O1: C | 15.863